## Computed conformers (isolated molecules, atoms numbered as in the SMILES, hydrogens last, machine-learned potential, ±0.4 kJ/mol)

### CCn1cc2c(c1C(F)F)CCS2

conformer	shape	ΔE (kJ/mol)
1	C1-C2-N3-C4 -80°; C6-C7-C8-F9 -119°	0.0
2	C1-C2-N3-C4 81°; C6-C7-C8-F9 -123°	0.5
3	C1-C2-N3-C4 79°; C6-C7-C8-F9 2°	5.0
4	C1-C2-N3-C4 -89°; C6-C7-C8-F9 -108°	7.0

### CCn1cc2c(c1OCC1(CN)CCCC1)SC2

conformer	shape	ΔE (kJ/mol)
1	C1-C2-N3-C4 -97°; C6-C7-O8-C9 0°; C7-O8-C9-C10 175°; O8-C9-C10-C11 176°; C9-C10-C11-N12 -63°	0.0
2	C1-C2-N3-C4 94°; C6-C7-O8-C9 5°; C7-O8-C9-C10 180°; O8-C9-C10-C11 57°; C9-C10-C11-N12 175°	0.5
3	C1-C2-N3-C4 -94°; C6-C7-O8-C9 10°; C7-O8-C9-C10 108°; O8-C9-C10-C11 65°; C9-C10-C11-N12 62°	0.7
4	C1-C2-N3-C4 -96°; C6-C7-O8-C9 -1°; C7-O8-C9-C10 178°; O8-C9-C10-C11 174°; C9-C10-C11-N12 173°	2.4
5	C1-C2-N3-C4 -90°; C6-C7-O8-C9 0°; C7-O8-C9-C10 111°; O8-C9-C10-C11 58°; C9-C10-C11-N12 176°	3.6

### CCn1ccc(S)n1

conformer	shape	ΔE (kJ/mol)
1	C1-C2-N3-C4 -105°; C5-C6-S7-H16 -177°	0.0
2	C1-C2-N3-C4 -107°; C5-C6-S7-H16 7°	2.9

16
CCn1ccc(S)n1 conformer 1, 0.0 kJ/mol
C 1.3217 -1.8854 -0.1572
C 0.7058 -0.8830 -1.1161
N -0.1419 0.0697 -0.4295
C -1.4882 0.1243 -0.4083
C -1.8435 1.1476 0.4443
C -0.6108 1.6531 0.8989
S -0.3865 2.9845 2.0154
N 0.4202 0.9963 0.3740
H 1.9076 -1.3651 0.5967
H 0.5476 -2.4642 0.3439
H 1.9742 -2.5698 -0.6972
H 0.0846 -1.3777 -1.8610
H 1.4788 -0.3212 -1.6374
H -2.0842 -0.5517 -0.9965
H -2.8330 1.4853 0.6920
H 0.9477 2.9573 1.9381

16
CCn1ccc(S)n1 conformer 2, 2.9 kJ/mol
C -2.1579 0.4513 -0.9881
C -0.9285 -0.3598 -1.3533
N 0.1125 -0.2430 -0.3533
C 1.2774 0.4293 -0.4355
C 1.9103 0.3018 0.7826
C 1.0202 -0.4772 1.5464
S 1.1724 -1.0602 3.1938
N -0.0704 -0.8027 0.8588
H -2.9285 0.3246 -1.7468
H -1.9124 1.5093 -0.9144
H -2.5508 0.1187 -0.0304
H -0.4985 -0.0245 -2.2956
H -1.1764 -1.4154 -1.4490
H 1.5684 0.9357 -1.3391
H 2.8660 0.6982 1.0721
H 2.2964 -0.3862 3.4518

### CCn1cccc1C(=O)N[C@H]1CCCNC[C@@H]1B(O)O

conformer	shape	ΔE (kJ/mol)
1	C1-C2-N3-C4 100°; C6-C7-C8-O9 170°; C7-C8-N10-C11 -180°; C8-N10-C11-C12 163°; C16-C17-B18-O19 179°; hydrogen bond O20-H···N15 1.88 Å	0.0
2	C1-C2-N3-C4 91°; C6-C7-C8-O9 -157°; C7-C8-N10-C11 -164°; C8-N10-C11-C12 134°; C16-C17-B18-O19 91°; hydrogen bond O20-H···O9 1.83 Å	12.4
3	C1-C2-N3-C4 92°; C6-C7-C8-O9 -160°; C7-C8-N10-C11 177°; C8-N10-C11-C12 170°; C16-C17-B18-O19 -70°	23.8
4	C1-C2-N3-C4 100°; C6-C7-C8-O9 170°; C7-C8-N10-C11 -176°; C8-N10-C11-C12 82°; C16-C17-B18-O19 141°	27.0
5	C1-C2-N3-C4 90°; C6-C7-C8-O9 -159°; C7-C8-N10-C11 -176°; C8-N10-C11-C12 78°; C16-C17-B18-O19 62°	27.2

### CCn1cccc1CC1CCC1

conformer	shape	ΔE (kJ/mol)
1	C1-C2-N3-C4 -88°; C6-C7-C8-C9 -89°; C7-C8-C9-C10 59°	0.0
2	C1-C2-N3-C4 -88°; C6-C7-C8-C9 -94°; C7-C8-C9-C10 69°	0.6
3	C1-C2-N3-C4 70°; C6-C7-C8-C9 -104°; C7-C8-C9-C10 63°	1.4
4	C1-C2-N3-C4 88°; C6-C7-C8-C9 2°; C7-C8-C9-C10 72°	1.8

### CCn1cnc(S)c1CBr

conformer	shape	ΔE (kJ/mol)
1	C1-C2-N3-C4 -94°; N5-C6-S7-H17 -75°; C6-C8-C9-Br10 -105°	0.0
2	C1-C2-N3-C4 -94°; N5-C6-S7-H17 56°; C6-C8-C9-Br10 -102°	0.1

19
CCn1cnc(S)c1CBr conformer 1, 0.0 kJ/mol
C -1.3251 -0.0525 -2.0605
C 0.1305 0.1027 -1.6531
N 0.2716 0.5688 -0.2835
C 0.4188 1.8586 0.1137
N 0.4382 1.9919 1.4203
C 0.3075 0.7141 1.9003
S 0.2205 0.3257 3.6079
C 0.1952 -0.1867 0.8634
C 0.0832 -1.6492 0.8869
Br 1.7724 -2.5227 0.3617
H -1.8323 -0.7834 -1.4331
H -1.8512 0.8960 -1.9682
H -1.3907 -0.3870 -3.0944
H 0.6315 0.8306 -2.2889
H 0.6715 -0.8377 -1.7454
H 0.5080 2.6624 -0.5984
H 1.5194 0.5056 3.8773
H -0.1146 -1.9903 1.8961
H -0.6543 -2.0469 0.1978

19
CCn1cnc(S)c1CBr conformer 2, 0.1 kJ/mol
C -1.3804 -1.6980 -0.9999
C -0.2872 -1.6502 0.0547
N 0.5438 -0.4642 -0.0657
C 1.7102 -0.3646 -0.7497
N 2.2176 0.8479 -0.7216
C 1.3210 1.5807 0.0111
S 1.5624 3.2628 0.4370
C 0.2668 0.7947 0.4214
C -0.9153 1.1294 1.2197
Br -0.7528 0.5234 3.0914
H -2.0458 -0.8405 -0.9157
H -0.9474 -1.6932 -1.9986
H -1.9739 -2.6032 -0.8834
H -0.7039 -1.6660 1.0608
H 0.3718 -2.5118 -0.0381
H 2.1503 -1.2136 -1.2459
H 1.7279 3.7005 -0.8166
H -1.8271 0.6610 0.8648
H -1.0378 2.2050 1.2744